One bond to hydrogen stretched or pressed, computed positions (Å) and forces (eV/Å, ±0.009). Atoms in the order of the SMILES, hydrogens last

molecule,bond,relaxed length (Å),length (Å),"force on H, away from its neighbour (eV/Å)",energy above the relaxed shape (eV)
O=[N+]([O-])OCCB(O)O,C6–H12,1.093,1.312,-3.872,0.521
O=CCO[SiH2]C(F)F,Si5–H12,1.468,1.292,5.008,0.386
C=Cc1cccc(/C=C\COC)c1,C9–H21,1.081,1.407,-4.684,1.028
CO/C=C\C(C)=O,C1–H9,1.089,1.416,-4.387,0.971
CC#C/C=C/C=C\Cl,C7–H15,1.077,1.185,-2.837,0.169
N#CC[C@](O)(C#N)CN,C8–H14,1.089,0.957,6.432,0.370

O=[N+]([O-])OCCB(O)O

{"atoms": ["O", "N", "O", "O", "C", "C", "B", "O", "O", "H", "H", "H", "H", "H", "H"],
 "positions": [[2.88, 0.644, 1.406], [2.953, -0.345, 0.718], [3.893, -1.061, 0.512], [1.797, -0.751, 0.046], [0.66, 0.109, 0.291], [-0.472, -0.49, -0.51], [-1.821, 0.317, -0.364], [-1.845, 1.415, 0.436], [-2.973, -0.037, -1.005], [0.901, 1.119, -0.03], [0.446, 0.124, 1.356], [-0.131, -0.545, -1.776], [-0.633, -1.524, -0.196], [-2.71, 1.832, 0.455], [-2.89, -0.82, -1.549]],
 "forces": [[-0.005, 0.023, 0.018], [0.019, -0.033, -0.02], [-0.02, 0.013, 0.005], [0.019, 0.009, 0.026], [0.067, -0.058, -0.287], [0.871, -0.064, -3.118], [-0.007, 0.039, -0.227], [0.0, -0.016, -0.003], [-0.002, -0.01, 0.053], [-0.003, 0.01, 0.014], [-0.047, -0.022, 0.016], [-1.016, 0.15, 3.733], [0.076, -0.029, -0.196], [0.031, -0.024, -0.001], [0.018, 0.01, -0.011]]}

O=CCO[SiH2]C(F)F

{"atoms": ["O", "C", "C", "O", "Si", "C", "F", "F", "H", "H", "H", "H", "H", "H"],
 "positions": [[1.697, 0.468, 1.479], [2.084, 1.027, 0.48], [1.225, 1.115, -0.747], [-0.045, 0.589, -0.545], [-0.555, -0.513, 0.567], [-2.161, -1.12, -0.262], [-1.879, -1.827, -1.404], [-2.797, -1.988, 0.595], [3.084, 1.483, 0.426], [1.746, 0.594, -1.56], [1.147, 2.165, -1.041], [-0.916, -0.009, 1.701], [0.302, -1.701, 0.692], [-2.886, -0.353, -0.537]],
 "forces": [[-0.007, 0.02, 0.001], [0.013, -0.011, -0.001], [-0.049, -0.015, 0.012], [0.049, 0.06, -0.068], [1.341, -1.959, -4.248], [0.084, -0.02, -0.061], [-0.031, -0.006, -0.014], [-0.029, -0.018, 0.021], [-0.005, 0.0, -0.002], [0.006, 0.002, 0.005], [0.009, -0.004, 0.001], [-1.357, 1.974, 4.398], [0.005, -0.032, -0.034], [-0.03, 0.007, -0.007]]}

C=Cc1cccc(/C=C\COC)c1

{"atoms": ["C", "C", "C", "C", "C", "C", "C", "C", "C", "C", "O", "C", "C", "H", "H", "H", "H", "H", "H", "H", "H", "H", "H", "H", "H", "H", "H"],
 "positions": [[0.686, -2.971, -0.324], [-0.165, -2.704, 0.673], [-0.441, -1.382, 1.251], [-1.287, -1.286, 2.357], [-1.549, -0.053, 2.946], [-0.982, 1.1, 2.425], [-0.156, 1.033, 1.295], [0.415, 2.272, 0.74], [0.595, 2.555, -0.557], [0.18, 1.677, -1.693], [1.272, 0.864, -2.1], [0.892, 0.007, -3.154], [0.12, -0.211, 0.732], [1.273, -2.2, -0.804], [0.82, -3.984, -0.673], [-0.713, -3.527, 1.12], [-1.728, -2.186, 2.767], [-2.195, 0.006, 3.81], [-1.184, 2.061, 2.88], [0.694, 3.026, 1.467], [1.19, 3.785, -0.893], [-0.662, 1.041, -1.399], [-0.143, 2.293, -2.541], [1.767, -0.573, -3.432], [0.547, 0.576, -4.023], [0.092, -0.671, -2.84], [0.799, -0.258, -0.108]],
 "forces": [[-0.04, 0.011, 0.055], [0.051, -0.004, -0.052], [-0.034, -0.002, 0.029], [0.018, -0.005, -0.004], [0.013, -0.01, -0.028], [0.022, 0.041, -0.022], [-0.013, -0.051, -0.061], [0.156, 0.378, -0.044], [1.663, 3.497, -0.924], [0.195, 0.254, -0.23], [-0.019, 0.026, 0.033], [-0.018, 0.019, -0.017], [0.008, -0.018, -0.006], [0.002, 0.0, -0.007], [0.002, -0.005, -0.011], [-0.004, -0.002, 0.006], [0.002, 0.011, -0.005], [-0.009, 0.0, 0.02], [-0.008, -0.003, 0.004], [-0.008, -0.012, 0.007], [-1.973, -4.097, 1.124], [-0.003, 0.023, 0.077], [-0.01, -0.03, 0.03], [0.004, -0.002, 0.001], [0.009, -0.005, 0.019], [-0.009, -0.011, -0.002], [0.0, -0.003, 0.008]]}

CO/C=C\C(C)=O

{"atoms": ["C", "O", "C", "C", "C", "C", "O", "H", "H", "H", "H", "H", "H", "H", "H"],
 "positions": [[-0.532, 1.791, -1.592], [-0.105, 0.72, -0.758], [-1.057, 0.255, 0.073], [-0.864, -0.694, 1.001], [0.38, -1.413, 1.331], [1.636, -1.139, 0.549], [0.368, -2.23, 2.236], [0.299, 2.019, -2.251], [-0.85, 2.931, -0.815], [-1.397, 1.495, -2.185], [-2.039, 0.7, -0.05], [-1.723, -0.977, 1.592], [1.475, -1.356, -0.507], [1.901, -0.085, 0.611], [2.436, -1.756, 0.945]],
 "forces": [[-0.64, 2.577, 2.234], [-0.113, 0.504, -0.244], [-0.135, -0.081, 0.107], [0.015, 0.021, -0.041], [0.008, -0.057, 0.047], [0.018, 0.025, -0.021], [-0.008, 0.042, -0.043], [-0.008, 0.238, 0.198], [0.958, -3.498, -2.469], [-0.123, 0.219, 0.218], [0.028, 0.015, -0.006], [0.008, 0.009, 0.002], [0.004, -0.004, 0.005], [-0.003, -0.009, 0.013], [-0.008, -0.003, 0.0]]}

CC#C/C=C/C=C\Cl

{"atoms": ["C", "C", "C", "C", "C", "C", "C", "Cl", "H", "H", "H", "H", "H", "H", "H"],
 "positions": [[2.474, 1.546, 2.421], [1.374, 0.88, 1.734], [0.468, 0.332, 1.15], [-0.607, -0.318, 0.488], [-0.693, -0.441, -0.852], [-1.801, -1.112, -1.491], [-1.967, -1.279, -2.808], [-0.853, -0.7, -3.99], [3.428, 1.104, 2.138], [2.503, 2.603, 2.164], [2.365, 1.46, 3.5], [-1.39, -0.737, 1.11], [0.085, -0.026, -1.479], [-2.574, -1.523, -0.853], [-2.9, -1.841, -3.274]],
 "forces": [[-0.007, 0.014, -0.001], [0.034, 0.021, 0.024], [-0.033, -0.019, -0.022], [-0.008, -0.021, -0.045], [0.011, 0.018, 0.014], [-0.075, -0.051, -0.002], [-2.089, -1.26, -1.156], [-0.061, -0.035, 0.029], [0.014, -0.011, -0.005], [-0.001, 0.005, -0.001], [-0.007, -0.005, 0.008], [0.004, 0.007, 0.006], [-0.002, -0.004, 0.002], [-0.004, 0.0, 0.006], [2.223, 1.341, 1.144]]}

N#CC[C@](O)(C#N)CN

{"atoms": ["N", "C", "C", "C", "O", "C", "N", "C", "N", "H", "H", "H", "H", "H", "H", "H"],
 "positions": [[-0.075, -0.089, 3.311], [0.301, -0.541, 2.316], [0.793, -1.071, 1.046], [-0.007, -0.518, -0.136], [-1.317, -0.993, -0.029], [0.625, -1.015, -1.388], [1.12, -1.35, -2.378], [-0.011, 1.015, -0.186], [-0.949, 1.419, -1.223], [0.705, -2.155, 1.05], [1.847, -0.815, 0.938], [-1.849, -0.384, -0.564], [1.01, 1.382, -0.326], [-0.337, 1.325, 0.659], [-0.522, 1.395, -2.14], [-1.289, 2.355, -1.065]],
 "forces": [[0.024, -0.025, -0.065], [-0.036, 0.05, 0.075], [0.027, 0.011, -0.024], [0.059, -0.069, -0.093], [-0.003, 0.012, 0.007], [-0.01, -0.017, 0.007], [0.008, -0.004, -0.007], [2.139, -1.985, -5.405], [0.023, -0.017, -0.116], [-0.005, -0.009, 0.002], [-0.014, -0.006, 0.001], [-0.003, 0.001, -0.005], [0.014, -0.042, -0.075], [-2.196, 2.088, 5.674], [-0.026, 0.006, 0.021], [-0.002, 0.003, 0.003]]}